## Conformers (computed, gas phase, atoms numbered as in the SMILES, hydrogens last, from a machine-learned potential, ±0.4 kJ/mol)

### CO[C@@](O)(CC(=O)O)[S@](C)=O

conformer: shape | relative energy (kJ/mol)
- 1: C1-O2-C3-O4 54°; O2-C3-O4-H15 -96°; O2-C3-C5-C6 64°; C3-C5-C6-O7 130°; C5-C6-O8-H18 8°; hydrogen bond O4-H···O11 1.80 Å; hydrogen bond O8-H···O2 1.84 Å | 0.00
- 2: C1-O2-C3-O4 40°; O2-C3-O4-H15 177°; O2-C3-C5-C6 172°; C3-C5-C6-O7 -121°; C5-C6-O8-H18 -174° | 11.41
- 3: C1-O2-C3-O4 44°; O2-C3-O4-H15 94°; O2-C3-C5-C6 -148°; C3-C5-C6-O7 91°; C5-C6-O8-H18 16°; hydrogen bond O4-H···O7 2.29 Å; hydrogen bond O8-H···O11 1.72 Å | 13.01
- 4: C1-O2-C3-O4 8°; O2-C3-O4-H15 79°; O2-C3-C5-C6 -68°; C3-C5-C6-O7 -31°; C5-C6-O8-H18 178°; hydrogen bond O4-H···O7 1.91 Å | 13.90
- 5: C1-O2-C3-O4 -174°; O2-C3-O4-H15 165°; O2-C3-C5-C6 -167°; C3-C5-C6-O7 22°; C5-C6-O8-H18 -178°; hydrogen bond O4-H···O7 1.87 Å | 14.46

### CO[C@@](O)(CC(C)(C)C)N(C)C

- 1: C1-O2-C3-O4 53°; O2-C3-O4-H16 -83°; O2-C3-C5-C6 -48°; C3-C5-C6-C7 78°; O2-C3-N10-C11 -176° | 0.00
- 2: C1-O2-C3-O4 56°; O2-C3-O4-H16 73°; O2-C3-C5-C6 -46°; C3-C5-C6-C7 -164°; O2-C3-N10-C11 175° | 2.93
- 3: C1-O2-C3-O4 169°; O2-C3-O4-H16 -35°; O2-C3-C5-C6 -44°; C3-C5-C6-C7 73°; O2-C3-N10-C11 61° | 7.42
- 4: C1-O2-C3-O4 59°; O2-C3-O4-H16 66°; O2-C3-C5-C6 -73°; C3-C5-C6-C7 50°; O2-C3-N10-C11 171° | 7.51
- 5: C1-O2-C3-O4 -64°; O2-C3-O4-H16 -47°; O2-C3-C5-C6 171°; C3-C5-C6-C7 167°; O2-C3-N10-C11 -54° | 10.21

### CO[C@@](O)(CC(C)(C)C)NC(C)=O

- 1: C1-O2-C3-O4 44°; O2-C3-O4-H17 -163°; O2-C3-C5-C6 -75°; C3-C5-C6-C7 -74°; O2-C3-N10-C11 165°; hydrogen bond O4-H···O13 1.84 Å | 0.00
- 2: C1-O2-C3-O4 44°; O2-C3-O4-H17 -163°; O2-C3-C5-C6 -74°; C3-C5-C6-C7 50°; O2-C3-N10-C11 164°; hydrogen bond O4-H···O13 1.84 Å | 0.05
- 3: C1-O2-C3-O4 55°; O2-C3-O4-H17 -93°; O2-C3-C5-C6 -62°; C3-C5-C6-C7 -58°; O2-C3-N10-C11 98°; hydrogen bond O4-H···O13 1.73 Å | 2.16
- 4: C1-O2-C3-O4 54°; O2-C3-O4-H17 -96°; O2-C3-C5-C6 174°; C3-C5-C6-C7 -71°; O2-C3-N10-C11 102°; hydrogen bond O4-H···O13 1.74 Å | 2.64
- 5: C1-O2-C3-O4 45°; O2-C3-O4-H17 -164°; O2-C3-C5-C6 61°; C3-C5-C6-C7 -57°; O2-C3-N10-C11 167°; hydrogen bond O4-H···O13 1.87 Å | 3.44

### COC(O)(CC(C)(C)C)OC

- 1: C1-O2-C3-O4 -52°; O2-C3-O4-H15 103°; O2-C3-C5-C6 78°; C3-C5-C6-C7 -46°; O2-C3-O10-C11 58° | 0.00
- 2: C1-O2-C3-O4 -63°; O2-C3-O4-H15 -68°; O2-C3-C5-C6 169°; C3-C5-C6-C7 53°; O2-C3-O10-C11 -49° | 4.94
- 3: C1-O2-C3-O4 49°; O2-C3-O4-H15 -180°; O2-C3-C5-C6 -52°; C3-C5-C6-C7 -172°; O2-C3-O10-C11 -52° | 5.37
- 4: C1-O2-C3-O4 -59°; O2-C3-O4-H15 72°; O2-C3-C5-C6 49°; C3-C5-C6-C7 47°; O2-C3-O10-C11 175° | 8.61
- 5: C1-O2-C3-O4 51°; O2-C3-O4-H15 74°; O2-C3-C5-C6 176°; C3-C5-C6-C7 56°; O2-C3-O10-C11 -50° | 8.65